Computed positions (Å), relaxed molecules. Atoms in no particular order

atom x y z
H1 -1.664 -2.449 2.726
H2 1.218 3.458 -2.624
O3 1.453 0.291 -0.742
C4 -0.381 -2.127 1.170
H5 0.496 -2.695 1.486
C6 0.241 0.880 -0.789
C7 0.107 2.158 -1.530
C8 0.088 -0.961 0.364
H9 2.105 2.086 -2.023
N10 1.248 2.601 -2.105
N11 1.346 -0.881 0.002
N12 -1.242 -1.661 2.254
C13 -0.669 0.145 -0.109
H14 -1.709 0.360 0.042
H15 -0.978 -2.773 0.527
O16 -0.962 2.731 -1.593
H17 -0.696 -1.161 2.945

Bonds of each atom but hydrogen, with their lengths:
O3: C6 1.348, N11 1.392
C4: H5 1.092, C8 1.493, N12 1.461, H15 1.090
C6: O3 1.348, C7 1.483, C13 1.353
C7: C6 1.483, N10 1.352, O16 1.215
C8: C4 1.493, N11 1.311, C13 1.421
N10: H2 1.002, C7 1.352, H9 1.003
N11: O3 1.392, C8 1.311
N12: H1 1.011, C4 1.461, H17 1.013
C13: C6 1.353, C8 1.421, H14 1.073
O16: C7 1.215

Double bond: C7=O16
Aromatic bonds: O3:C6, O3:N11, C6:C13, C8:N11, C8:C13

SMILES: NCc1cc(C(N)=O)on1

Atoms in the order of the SMILES: N12, C4, C8, C13, C6, C7, N10, O16, O3, N11

atom x y z
H1 -0.689 1.215 -0.393
C2 0.737 2.702 -0.683
C3 0.942 -0.987 -0.167
C4 -0.831 -2.721 -0.142
C5 1.269 0.283 -0.473
H6 -3.002 -0.823 2.311
C7 -0.362 -1.481 0.295
H8 2.292 0.458 -0.783
H9 -2.437 -4.140 -0.035
C10 -2.059 -3.186 0.308
N11 -2.837 -2.521 1.166
H12 2.337 3.975 -0.075
H13 -0.052 3.443 -0.720
C14 -1.164 -0.790 1.206
C15 2.127 3.228 -0.840
H16 1.703 -1.747 -0.296
H17 -0.841 0.151 1.624
H18 2.239 3.724 -1.806
C19 -2.375 -1.346 1.601
H20 2.884 2.451 -0.766
H21 -0.250 -3.313 -0.835
C22 0.368 1.423 -0.498

Bonds of each atom but hydrogen, with their lengths:
C2: H13 1.083, C15 1.494, C22 1.344
C3: C5 1.347, C7 1.469, H16 1.083
C4: C7 1.396, C10 1.388, H21 1.081
C5: C3 1.347, H8 1.083, C22 1.453
C7: C3 1.469, C4 1.396, C14 1.397
C10: C4 1.388, H9 1.082, N11 1.336
N11: C10 1.336, C19 1.335
C14: C7 1.397, H17 1.079, C19 1.390
C15: C2 1.494, H12 1.090, H18 1.092, H20 1.087
C19: H6 1.082, N11 1.335, C14 1.390
C22: H1 1.082, C2 1.344, C5 1.453

Double bonds: C2=C22, C3=C5
Aromatic bonds: C4:C7, C4:C10, C7:C14, C10:N11, N11:C19, C14:C19

SMILES: C/C=C\C=C/c1ccncc1

Atoms in the order of the SMILES: C15, C2, C22, C5, C3, C7, C4, C10, N11, C19, C14

atom x y z
H1 1.244 0.987 -2.260
C2 0.276 1.398 -0.401
C3 0.078 -0.943 0.719
H4 2.011 2.249 -1.309
C5 1.047 1.844 -1.615
H6 -2.777 -2.373 -0.591
H7 0.670 -1.848 0.727
H8 -1.921 -0.229 0.195
H9 0.485 2.599 -2.155
C10 0.380 0.055 1.789
H11 -0.435 0.694 2.096
C12 0.901 0.317 0.406
H13 1.949 0.136 0.214
C14 -1.292 -1.109 0.203
H15 -1.148 -3.170 -0.233
H16 1.095 -0.211 2.552
O17 -0.798 1.884 -0.108
C18 -1.763 -2.279 -0.231

Bonds of each atom but hydrogen, with their lengths:
C2: C5 1.506, C12 1.487, O17 1.215
C3: H7 1.081, C10 1.494, C12 1.537, C14 1.473
C5: H1 1.091, C2 1.506, H4 1.089, H9 1.085
C10: C3 1.494, H11 1.080, C12 1.501, H16 1.079
C12: C2 1.487, C3 1.537, C10 1.501, H13 1.081
C14: C3 1.473, H8 1.082, C18 1.334
O17: C2 1.215
C18: H6 1.080, C14 1.334, H15 1.083

Double bonds: C2=O17, C14=C18

SMILES: C=C[C@@H]1C[C@@H]1C(C)=O

Atoms in the order of the SMILES: C18, C14, C3, C10, C12, C2, C5, O17

atom x y z
C1 -1.066 -1.269 -1.066
O2 0.662 0.320 -0.329
H3 2.048 1.802 3.559
C4 1.391 2.143 1.476
C5 -2.640 -2.866 -2.075
C6 0.214 1.267 1.611
C7 2.267 2.332 2.641
H8 -1.009 -1.838 -0.140
H9 1.800 2.276 0.486
H10 -0.576 -2.909 -2.388
H11 -0.391 1.372 2.504
O12 1.318 3.326 2.277
H13 -1.408 -1.592 -3.178
C14 -1.366 -2.173 -2.259
N15 -3.650 -3.402 -1.906
H16 -1.858 -0.537 -0.915
N17 -0.205 0.387 0.790
O18 0.928 -0.681 -2.261
H19 3.302 2.594 2.467
C20 0.237 -0.551 -1.293

Bonds of each atom but hydrogen, with their lengths:
C1: H8 1.088, C14 1.527, H16 1.089, C20 1.505
O2: N17 1.417, C20 1.367
C4: C6 1.473, C7 1.470, H9 1.079, O12 1.431
C5: C14 1.462, N15 1.156
C6: C4 1.473, H11 1.084, N17 1.274
C7: H3 1.082, C4 1.470, O12 1.422, H19 1.082
O12: C4 1.431, C7 1.422
C14: C1 1.527, C5 1.462, H10 1.087, H13 1.088
N15: C5 1.156
N17: O2 1.417, C6 1.274
O18: C20 1.196
C20: C1 1.505, O2 1.367, O18 1.196

Double bonds: C6=N17, O18=C20
Triple bond: C5#N15

SMILES: N#CCCC(=O)O/N=C\[C@@H]1CO1

Atoms in the order of the SMILES: N15, C5, C14, C1, C20, O18, O2, N17, C6, C4, C7, O12

atom x y z
H1 0.712 -2.193 1.470
H2 0.128 0.293 -1.069
H3 -0.637 0.916 2.218
O4 -0.917 1.634 0.188
H5 2.101 -1.132 1.517
H6 -2.384 2.796 -0.573
O7 -0.065 0.142 2.275
C8 1.197 -1.365 0.951
C9 0.285 -0.182 0.996
C10 1.867 -2.132 -1.511
C11 -1.872 1.874 -0.831
C12 -0.144 0.523 -0.050
H13 -1.379 1.992 -1.798
H14 2.140 -2.446 -2.487
H15 -2.592 1.057 -0.891
C16 1.561 -1.781 -0.401

Bonds of each atom but hydrogen, with their lengths:
O4: C11 1.417, C12 1.374
O7: H3 0.964, C9 1.365
C8: H1 1.091, H5 1.092, C9 1.494, C16 1.461
C9: O7 1.365, C8 1.494, C12 1.332
C10: H14 1.061, C16 1.204
C11: O4 1.417, H6 1.086, H13 1.092, H15 1.091
C12: H2 1.079, O4 1.374, C9 1.332
C16: C8 1.461, C10 1.204

Double bond: C9=C12
Triple bond: C10#C16

SMILES: C#CC/C(O)=C/OC

Atoms in the order of the SMILES: C10, C16, C8, C9, O7, C12, O4, C11

atom x y z
O1 -1.663 1.035 0.120
O2 -1.902 -0.968 -0.868
N3 0.875 -0.362 -1.432
F4 2.133 -0.122 1.308
O5 1.691 0.506 -1.544
H6 1.106 1.452 0.589
C7 0.919 0.457 0.983
H8 0.290 -1.470 0.230
H9 0.314 0.528 1.884
H10 -2.795 -0.623 -0.998
C11 -1.205 -0.018 -0.233
C12 0.238 -0.415 -0.037

Bonds of each atom but hydrogen, with their lengths:
O1: C11 1.201
O2: H10 0.966, C11 1.338
N3: O5 1.197, C12 1.534
F4: C7 1.384
O5: N3 1.197
C7: F4 1.384, H6 1.086, H9 1.088, C12 1.505
C11: O1 1.201, O2 1.338, C12 1.509
C12: N3 1.534, C7 1.505, H8 1.090, C11 1.509

Double bonds: O1=C11, N3=O5

SMILES: O=N[C@@H](CF)C(=O)O

Atoms in the order of the SMILES: O5, N3, C12, C7, F4, C11, O1, O2